Bond lengths and angles, computed (gas phase, atoms numbered as in the SMILES, hydrogens last):

FC(F)(F)O[C@@H]1CO[C@H](SCc2ccccc2)C1:

bond: length (Å)
F1-C2: 1.340
C2-F3: 1.340
C2-F4: 1.319
C2-O5: 1.337
O5-C6: 1.440
C6-C7: 1.530
C7-O8: 1.419
O8-C9: 1.416
C9-S10: 1.815
S10-C11: 1.819
C11-C12: 1.499
C12:C13: 1.393
C13:C14: 1.393
C14:C15: 1.389
C15:C16: 1.393
C16:C17: 1.388
C9-C18: 1.528
C18-C6: 1.535
C17:C12: 1.396

angle: value (degrees)
F1-C2-F3: 106.2
F1-C2-F4: 108.4
F1-C2-O5: 112.8
F3-C2-F4: 108.2
F3-C2-O5: 112.6
F4-C2-O5: 108.5
C2-O5-C6: 115.3
O5-C6-C7: 107.2
O5-C6-C18: 113.1
C7-C6-C18: 104.2
C6-C7-O8: 105.5
C7-O8-C9: 106.6
O8-C9-S10: 112.8
O8-C9-C18: 104.8

FC(F)(F)O[C@@H]1COCN[C@H]1CC1CCCCC1:

bond: length (Å)
F1-C2: 1.321
C2-F3: 1.340
C2-F4: 1.340
C2-O5: 1.335
O5-C6: 1.445
C6-C7: 1.522
C7-O8: 1.412
O8-C9: 1.422
C9-N10: 1.433
N10-C11: 1.461
C11-C12: 1.519
C12-C13: 1.526
C13-C14: 1.527
C14-C15: 1.526
C15-C16: 1.524
C16-C17: 1.524
C17-C18: 1.525
C11-C6: 1.525
C18-C13: 1.528

angle: value (degrees)
F1-C2-F3: 108.3
F1-C2-F4: 108.2
F1-C2-O5: 108.5
F3-C2-F4: 106.3
F3-C2-O5: 112.7
F4-C2-O5: 112.6
C2-O5-C6: 115.9
O5-C6-C7: 108.0
O5-C6-C11: 108.0
C7-C6-C11: 110.6
C6-C7-O8: 110.2
C7-O8-C9: 110.0
O8-C9-N10: 114.0
C9-N10-C11: 112.3

FC(F)(F)O[C@@H]1CSC[C@@H]2C[C@@H]21:

bond: length (Å)
F1-C2: 1.343
C2-F3: 1.321
C2-F4: 1.341
C2-O5: 1.333
O5-C6: 1.458
C6-C7: 1.516
C7-S8: 1.800
S8-C9: 1.808
C9-C10: 1.518
C10-C11: 1.503
C11-C12: 1.500
C12-C6: 1.499
C12-C10: 1.511

angle: value (degrees)
F1-C2-F3: 108.1
F1-C2-F4: 106.1
F1-C2-O5: 112.9
F3-C2-F4: 108.1
F3-C2-O5: 108.7
F4-C2-O5: 112.7
C2-O5-C6: 115.5
O5-C6-C7: 108.4
O5-C6-C12: 106.7
C7-C6-C12: 115.2
C6-C7-S8: 109.9
C7-S8-C9: 96.2
S8-C9-C10: 114.5
C9-C10-C11: 119.6